## Vibrations (computed, gas phase, harmonic)

### NCC(=O)O/N=C\c1ccc(Cl)cc1, C9H9ClN2O2

Vibrational wavenumbers, cm⁻¹: 21, 34, 72, 86, 105, 145, 178, 208, 219, 268, 298, 339, 383, 414, 465, 519, 543, 580, 582, 637, 650, 728, 776, 806, 836, 851, 890, 919, 933, 936, 976, 984, 997, 1034, 1123, 1134, 1154, 1190, 1191, 1210, 1216, 1313, 1334, 1375, 1391, 1394, 1437, 1457, 1528, 1609, 1640, 1678, 1681, 1832, 3082, 3124, 3160, 3183, 3213, 3217, 3265, 3513, 3589
Zero-point energy: 108.1 kcal/mol
Entropy at 298.15 K (vibrations below 60 cm^-1 counted as 60): 486.0 J/(mol K)
Rotational constants (GHz): 2.044, 0.211, 0.192

### CNc1cc(CSc2cccc(Cl)c2)c(CCO)cn1, C15H17ClN2OS

Vibrational wavenumbers, cm⁻¹: 18, 31, 44, 54, 70, 79, 88, 111, 131, 154, 188, 199, 205, 214, 234, 284, 316, 335, 353, 364, 390, 403, 426, 430, 439, 452, 470, 523, 550, 575, 615, 648, 674, 698, 731, 746, 772, 796, 798, 801, 865, 870, 898, 916, 928, 943, 952, 964, 995, 1014, 1049, 1082, 1090, 1095, 1109, 1141, 1147, 1157, 1162, 1180, 1185, 1194, 1235, 1243, 1260, 1282, 1294, 1324, 1325, 1358, 1367, 1392, 1399, 1418, 1431, 1461, 1471, 1488, 1496, 1501, 1512, 1516, 1534, 1550, 1605, 1610, 1620, 1660, 3018, 3029, 3043, 3073, 3098, 3109, 3113, 3145, 3148, 3152, 3165, 3192, 3205, 3210, 3216, 3640, 3818
Zero-point energy: 185.9 kcal/mol
Entropy at 298.15 K (vibrations below 60 cm^-1 counted as 60): 608.3 J/(mol K)
Rotational constants (GHz): 0.332, 0.231, 0.195

### NN[C@H]1CS[C@H]2CSCCS[C@H]2C[C@H](OC(F)(F)F)C1, C11H19F3N2OS3

Vibrational wavenumbers, cm⁻¹: 20, 37, 51, 58, 78, 88, 111, 143, 156, 166, 175, 204, 216, 229, 237, 270, 284, 291, 301, 324, 336, 371, 403, 437, 454, 475, 498, 520, 555, 569, 608, 610, 639, 649, 659, 693, 706, 718, 760, 781, 792, 830, 837, 841, 864, 884, 912, 939, 946, 964, 999, 1030, 1036, 1047, 1068, 1076, 1102, 1137, 1155, 1158, 1176, 1179, 1206, 1207, 1218, 1229, 1241, 1247, 1270, 1286, 1291, 1297, 1311, 1313, 1325, 1327, 1330, 1337, 1352, 1368, 1376, 1407, 1421, 1437, 1449, 1456, 1458, 1469, 1484, 1511, 1516, 1679, 3024, 3040, 3042, 3046, 3048, 3054, 3061, 3068, 3080, 3086, 3096, 3096, 3107, 3107, 3117, 3134, 3456, 3475, 3579
Zero-point energy: 196.4 kcal/mol
Entropy at 298.15 K (vibrations below 60 cm^-1 counted as 60): 613.9 J/(mol K)
Rotational constants (GHz): 0.337, 0.179, 0.132

### NN[C@H]1CS[C@H]2CSCCS[C@@H]2C[C@H](OC(F)(F)F)C1, C11H19F3N2OS3

Vibrational wavenumbers, cm⁻¹: 30, 38, 47, 54, 67, 96, 115, 130, 159, 171, 196, 210, 214, 227, 246, 264, 274, 282, 316, 320, 346, 368, 376, 396, 423, 445, 465, 493, 523, 544, 591, 632, 640, 651, 675, 685, 705, 732, 770, 787, 803, 825, 840, 846, 875, 907, 915, 942, 956, 973, 1008, 1031, 1046, 1054, 1067, 1102, 1120, 1136, 1150, 1156, 1158, 1174, 1184, 1192, 1214, 1229, 1240, 1247, 1258, 1276, 1290, 1301, 1308, 1309, 1318, 1326, 1328, 1333, 1349, 1368, 1378, 1400, 1408, 1431, 1448, 1455, 1458, 1469, 1493, 1497, 1508, 1678, 3032, 3033, 3039, 3041, 3045, 3051, 3061, 3067, 3082, 3092, 3094, 3101, 3106, 3120, 3123, 3134, 3457, 3477, 3581
Zero-point energy: 196.2 kcal/mol
Entropy at 298.15 K (vibrations below 60 cm^-1 counted as 60): 615.9 J/(mol K)
Rotational constants (GHz): 0.273, 0.209, 0.143

### NN[C@H]1CS[C@H]2CSCCS[C@@H]2C[C@@H](OC(F)(F)F)C1, C11H19F3N2OS3

Vibrational wavenumbers, cm⁻¹: 27, 30, 44, 54, 62, 89, 98, 135, 164, 169, 175, 190, 220, 224, 250, 269, 292, 306, 310, 316, 332, 364, 400, 427, 431, 445, 474, 496, 520, 554, 593, 635, 641, 663, 665, 684, 697, 720, 752, 773, 812, 833, 849, 850, 890, 904, 911, 952, 961, 986, 1001, 1030, 1033, 1050, 1075, 1082, 1111, 1146, 1156, 1158, 1165, 1176, 1179, 1187, 1213, 1234, 1235, 1248, 1260, 1277, 1285, 1298, 1301, 1307, 1324, 1328, 1330, 1340, 1350, 1375, 1390, 1401, 1408, 1438, 1445, 1455, 1458, 1472, 1484, 1492, 1514, 1672, 2954, 3040, 3046, 3046, 3057, 3058, 3063, 3064, 3074, 3091, 3094, 3106, 3106, 3119, 3123, 3130, 3459, 3478, 3587
Zero-point energy: 196.2 kcal/mol
Entropy at 298.15 K (vibrations below 60 cm^-1 counted as 60): 617.7 J/(mol K)
Rotational constants (GHz): 0.324, 0.190, 0.134

### C=COC/C=C/C(F)(F)F, C6H7F3O

Vibrational wavenumbers, cm⁻¹: 47, 55, 98, 109, 208, 218, 245, 274, 406, 414, 519, 568, 569, 620, 713, 718, 813, 840, 876, 962, 987, 994, 999, 1056, 1097, 1173, 1178, 1251, 1273, 1300, 1327, 1351, 1360, 1423, 1454, 1505, 1682, 1750, 3002, 3037, 3184, 3190, 3214, 3224, 3277
Zero-point energy: 78.0 kcal/mol
Entropy at 298.15 K (vibrations below 60 cm^-1 counted as 60): 419.1 J/(mol K)
Rotational constants (GHz): 3.825, 0.491, 0.472